A relaxed molecule: calculated positions (Å); atoms in the order of the SMILES, hydrogens last

{"atoms": ["C", "C", "O", "C", "C", "C", "C", "C", "O", "C", "C", "C", "C", "C", "C", "S", "H", "H", "H", "H", "H", "H", "H", "H", "H", "H", "H", "H"],
 "positions": [[3.219, 2.438, -2.197], [1.857, 2.6, -2.819], [1.434, 3.675, -3.181], [1.02, 1.337, -2.992], [0.948, 0.495, -1.758], [1.534, -0.715, -1.525], [1.31, -1.214, -0.209], [0.558, -0.356, 0.531], [0.205, -0.497, 1.835], [-1.089, -0.9, 2.113], [-1.965, -1.372, 1.145], [-3.242, -1.768, 1.533], [-3.636, -1.699, 2.862], [-2.74, -1.227, 3.819], [-1.465, -0.825, 3.449], [0.11, 1.063, -0.357], [3.772, 1.642, -2.696], [3.11, 2.142, -1.153], [3.762, 3.375, -2.26], [0.035, 1.645, -3.338], [1.485, 0.739, -3.779], [2.111, -1.235, -2.276], [1.676, -2.153, 0.175], [-1.659, -1.43, 0.11], [-3.93, -2.134, 0.783], [-4.629, -2.006, 3.153], [-3.035, -1.169, 4.856], [-0.755, -0.453, 4.173]]}

SMILES: CC(=O)Cc1ccc(Oc2ccccc2)s1